Deprotonation enthalpies, computed (isolated molecules, 298.15 K, ±0.02 eV):

CN(C)C=CCCO

ion formed	atom	deprotonation enthalpy (eV)
CN(C)C=CCC[O-]	O	16.363

CC(C)C(=O)O

ion formed	atom	deprotonation enthalpy (eV)
CC(C)C(=O)[O-]	O	15.011
C[C-](C)C(=O)O	C	16.081

CC(C)CC=CC(=O)CC(C)(C)C

ion formed	atom	deprotonation enthalpy (eV)
CC(C)CC=CC(=O)[CH-]C(C)(C)C	C	15.561

CCc1nccc(C(=O)O)n1

ion formed	atom	deprotonation enthalpy (eV)
CCc1nccc(C(=O)[O-])n1	O	14.678

CC(=O)CC(=O)Nc1cccc(O)c1

ion formed	atom	deprotonation enthalpy (eV)
CC(=O)[CH-]C(=O)Nc1cccc(O)c1	C	14.357
CC(=O)CC(=O)[N-]c1cccc(O)c1	N	14.771
CC(=O)CC(=O)Nc1cccc([O-])c1	O	14.780
[CH2-]C(=O)CC(=O)Nc1cccc(O)c1	C	14.951

COc1coc(C(=O)O)n1

ion formed	atom	deprotonation enthalpy (eV)
COc1coc(C(=O)[O-])n1	O	14.495